Conformers (calculated, isolated molecules, atoms numbered as in the SMILES, hydrogens last, machine-learned potential, ±0.1 kcal/mol):

CC[C@H]1C[C@H]1/C=C\SC:

conformer	shape	relative energy (kcal/mol)
1	C1-C2-C3-C4 -153°; C4-C5-C6-C7 -171°; C6-C7-S8-C9 160°	0.00
2	C1-C2-C3-C4 -153°; C4-C5-C6-C7 -173°; C6-C7-S8-C9 158°	0.01
3	C1-C2-C3-C4 87°; C4-C5-C6-C7 -159°; C6-C7-S8-C9 156°	0.52
4	C1-C2-C3-C4 89°; C4-C5-C6-C7 160°; C6-C7-S8-C9 178°	1.04
5	C1-C2-C3-C4 -157°; C4-C5-C6-C7 -73°; C6-C7-S8-C9 -180°	1.43

CC[C@H]1C[C@@H]1/C=C/SC:

conformer	shape	relative energy (kcal/mol)
1	C1-C2-C3-C4 -152°; C4-C5-C6-C7 148°; C6-C7-S8-C9 139°	0.00
2	C1-C2-C3-C4 -153°; C4-C5-C6-C7 146°; C6-C7-S8-C9 -178°	0.80
3	C1-C2-C3-C4 -154°; C4-C5-C6-C7 -92°; C6-C7-S8-C9 141°	1.19
4	C1-C2-C3-C4 85°; C4-C5-C6-C7 -35°; C6-C7-S8-C9 139°	1.80
5	C1-C2-C3-C4 83°; C4-C5-C6-C7 -95°; C6-C7-S8-C9 180°	1.88

CC[C@H]1C[C@H]1/C=C\[N+](=O)[O-]:

conformer	shape	relative energy (kcal/mol)
1	C1-C2-C3-C4 -151°; C4-C5-C6-C7 -149°; C6-C7-N8-O9 178°	0.00
2	C1-C2-C3-C4 87°; C4-C5-C6-C7 -150°; C6-C7-N8-O9 -2°	0.39